Deprotonation enthalpies (computed, isolated molecules, 298.15 K, ±3 kJ/mol):

CSc1cccc2cc(C(F)(F)F)[nH]c12

| ion formed | atom | deprotonation enthalpy (kJ/mol) |
| --- | --- | --- |
| CSc1cccc2cc(C(F)(F)F)[n-]c12 | N | 1396.6 |

N#Cc1cccc2ccc(C(=O)O)cc12

| ion formed | atom | deprotonation enthalpy (kJ/mol) |
| --- | --- | --- |
| N#Cc1cccc2ccc(C(=O)[O-])cc12 | O | 1396.5 |

CCc1cc(S)c(C(C)(C)C)o1

| ion formed | atom | deprotonation enthalpy (kJ/mol) |
| --- | --- | --- |
| CCc1cc([S-])c(C(C)(C)C)o1 | S | 1426.7 |